Computed geometry (gas phase, Å, at the energy minimum)

32
C15H16Si
H 2.7685 -2.2511 -0.5931
H -0.7060 -0.7692 -2.7290
C 3.5020 1.0766 0.5603
C 1.2378 0.5101 1.1344
Si 2.9528 -1.7169 0.7723
H 2.0639 -2.4591 1.6873
H -3.7991 -2.1801 -0.1392
C 2.5385 0.0981 0.8383
H -0.3310 1.1504 -1.2444
H 0.4803 -0.2272 1.3693
C -1.8345 0.5760 0.1782
H 1.6098 3.8650 0.9104
H -3.4508 -3.2587 -2.2841
H -0.5631 3.1885 2.0740
H -3.4357 -0.2487 1.3424
C -2.2654 -1.6308 -1.5323
C -1.2961 -0.6693 -1.8268
H 3.9219 3.1741 0.3886
C 1.8670 2.8138 0.8850
H -1.7234 -3.5912 -2.2202
C -1.6461 1.7228 1.0829
H -2.3649 -2.5416 -3.4767
C -0.4922 2.2997 1.4568
H -2.5594 2.1496 1.4826
C -2.8254 -0.3666 0.4560
C 0.8782 1.8616 1.1407
H 4.3618 -1.9251 1.1624
C 3.1688 2.4252 0.5904
H 4.5200 0.7856 0.3336
C -2.4656 -2.8194 -2.4287
C -1.0824 0.4156 -0.9900
C -3.0303 -1.4576 -0.3814

Structure: Cc1ccc(/C=C\c2cccc([SiH3])c2)cc1